Computed bond strengths (gas phase, 298.15 K, ±0.6 kcal/mol)

COc1cc(O)cc(SCc2cc(F)ccc2NO)c1:

bond,radicals formed,bond dissociation enthalpy (kcal/mol)
N-O,COc1cc(O)cc(SCc2cc(F)ccc2[NH])c1 + hydroxyl radical ([OH]),51.1
C-S,COc1cc(O)cc([S])c1 + [CH2]c1cc(F)ccc1NO,58.4
C-O,methyl radical ([CH3]) + [O]c1cc(O)cc(SCc2cc(F)ccc2NO)c1,66.5
O-H,COc1cc(O)cc(SCc2cc(F)ccc2N[O])c1 + hydrogen atom ([H]),73.4
N-H,COc1cc(O)cc(SCc2cc(F)ccc2[N]O)c1 + hydrogen atom ([H]),75.9
C-N,COc1cc(O)cc(SCc2[c]ccc(F)c2)c1 + [NH]O,87.4
C-H,COc1cc(O)cc(S[CH]c2cc(F)ccc2NO)c1 + hydrogen atom ([H]),87.7
O-H,COc1cc([O])cc(SCc2cc(F)ccc2NO)c1 + hydrogen atom ([H]),88.3
C-S,COc1c[c]cc(O)c1 + ONc1ccc(F)cc1C[S],90.0
C-H,[CH2]Oc1cc(O)cc(SCc2cc(F)ccc2NO)c1 + hydrogen atom ([H]),98.8
C-C,[CH2]Sc1cc(O)cc(OC)c1 + ONc1[c]cc(F)cc1,100.4
C-O,methoxy radical (C[O]) + ONc1ccc(F)cc1CSc1c[c]cc(O)c1,102.6
C-O,COc1c[c]cc(SCc2cc(F)ccc2NO)c1 + hydroxyl radical ([OH]),111.2
C-H,COc1[c]c(SCc2cc(F)ccc2NO)cc(O)c1 + hydrogen atom ([H]),114.1
C-H,COc1cc(O)cc(SCc2cc(F)c[c]c2NO)c1 + hydrogen atom ([H]),114.5
C-H,COc1cc(O)[c]c(SCc2cc(F)ccc2NO)c1 + hydrogen atom ([H]),114.9
C-H,COc1[c]c(O)cc(SCc2cc(F)ccc2NO)c1 + hydrogen atom ([H]),115.0
C-H,COc1cc(O)cc(SCc2cc(F)[c]cc2NO)c1 + hydrogen atom ([H]),115.1
C-H,COc1cc(O)cc(SCc2[c]c(F)ccc2NO)c1 + hydrogen atom ([H]),115.6
C-F,COc1cc(O)cc(SCc2c[c]ccc2NO)c1 + fluorine atom ([F]),126.4

CC(=O)CS(=O)(=O)NCC(C)(C)C:

bond,radicals formed,bond dissociation enthalpy (kcal/mol)
C-S,[CH2]C(C)=O + CC(C)(C)CN[S](=O)=O,68.5
N-S,CC(=O)C[S](=O)=O + CC(C)(C)C[NH],77.7
C-C,[CH2]NS(=O)(=O)CC(C)=O + tert-butyl radical (C[C](C)C),84.1
C-C,acetyl radical (C[C]=O) + [CH2]S(=O)(=O)NCC(C)(C)C,85.5
C-C,methyl radical ([CH3]) + CC(C)(C)CNS(=O)(=O)C[C]=O,87.7
C-C,C[C](C)CNS(=O)(=O)CC(C)=O + methyl radical ([CH3]),88.3
C-N,CC(=O)CS([NH])(=O)=O + [CH2]C(C)(C)C,93.6
C-H,CC(=O)CS(=O)(=O)N[CH]C(C)(C)C + hydrogen atom ([H]),95.9
C-H,[CH2]C(=O)CS(=O)(=O)NCC(C)(C)C + hydrogen atom ([H]),96.4
C-H,CC(=O)[CH]S(=O)(=O)NCC(C)(C)C + hydrogen atom ([H]),97.6
N-H,CC(=O)CS(=O)(=O)[N]CC(C)(C)C + hydrogen atom ([H]),102.3
C-H,[CH2]C(C)(C)CNS(=O)(=O)CC(C)=O + hydrogen atom ([H]),102.7